## Conformers, calculated (gas phase, atoms numbered as in the SMILES, hydrogens last, from a machine-learned potential, ±0.4 kJ/mol)

### O/C=C(\CCO)C1CC1

conformer  shape                                                                                                                      ΔE (kJ/mol)
1          H10-O1-C2-C3 -24°; C2-C3-C4-C5 79°; C3-C4-C5-O6 -73°; C4-C5-O6-H16 164°; C2-C3-C7-C8 -28°; hydrogen bond O1-H···O6 1.86 Å  0.0
2          H10-O1-C2-C3 20°; C2-C3-C4-C5 -83°; C3-C4-C5-O6 61°; C4-C5-O6-H16 -82°; C2-C3-C7-C8 99°; hydrogen bond O1-H···O6 2.06 Å    0.5
3          H10-O1-C2-C3 -25°; C2-C3-C4-C5 77°; C3-C4-C5-O6 -74°; C4-C5-O6-H16 163°; C2-C3-C7-C8 103°; hydrogen bond O1-H···O6 1.85 Å  0.6
4          H10-O1-C2-C3 -22°; C2-C3-C4-C5 82°; C3-C4-C5-O6 -62°; C4-C5-O6-H16 81°; C2-C3-C7-C8 103°; hydrogen bond O1-H···O6 2.08 Å   0.9
5          H10-O1-C2-C3 14°; C2-C3-C4-C5 -58°; C3-C4-C5-O6 77°; C4-C5-O6-H16 75°; C2-C3-C7-C8 33°; hydrogen bond O1-H···O6 1.77 Å     5.3

### O/C=C(/CO)C1CC1

conformer  shape                                                                   ΔE (kJ/mol)
1          H9-O1-C2-C3 -1°; C2-C3-C4-O5 113°; C3-C4-O5-H13 -56°; C2-C3-C6-C7 122°  0.0
2          H9-O1-C2-C3 0°; C2-C3-C4-O5 114°; C3-C4-O5-H13 167°; C2-C3-C6-C7 53°    4.4
3          H9-O1-C2-C3 4°; C2-C3-C4-O5 108°; C3-C4-O5-H13 171°; C2-C3-C6-C7 -127°  5.3
4          H9-O1-C2-C3 0°; C2-C3-C4-O5 1°; C3-C4-O5-H13 -177°; C2-C3-C6-C7 122°    8.9
5          H9-O1-C2-C3 -1°; C2-C3-C4-O5 118°; C3-C4-O5-H13 -54°; C2-C3-C6-C7 -35°  16.1

### O/C=C(\CO)C1CC1

conformer  shape                                                                                                   ΔE (kJ/mol)
1          H9-O1-C2-C3 -8°; C2-C3-C4-O5 31°; C3-C4-O5-H13 66°; C2-C3-C6-C7 101°; hydrogen bond O1-H···O5 1.90 Å    0.0
2          H9-O1-C2-C3 -6°; C2-C3-C4-O5 32°; C3-C4-O5-H13 67°; C2-C3-C6-C7 -33°; hydrogen bond O1-H···O5 1.89 Å    0.9
3          H9-O1-C2-C3 -2°; C2-C3-C4-O5 5°; C3-C4-O5-H13 -174°; C2-C3-C6-C7 34°; hydrogen bond O1-H···O5 1.83 Å    2.3
4          H9-O1-C2-C3 -12°; C2-C3-C4-O5 41°; C3-C4-O5-H13 58°; C2-C3-C6-C7 -140°; hydrogen bond O1-H···O5 1.92 Å  3.4

### O/C=C(\F)C1CC1

conformer  shape                               ΔE (kJ/mol)
1          H8-O1-C2-C3 -1°; C2-C3-C5-C6 100°   0.0
2          H8-O1-C2-C3 0°; C2-C3-C5-C6 36°     13.8
3          H8-O1-C2-C3 179°; C2-C3-C5-C6 102°  16.1
4          H8-O1-C2-C3 -179°; C2-C3-C5-C6 35°  29.4

### O/C=C(/O)C1CC1

conformer  shape                                                    ΔE (kJ/mol)
1          H8-O1-C2-C3 2°; C2-C3-O4-H10 -150°; C2-C3-C5-C6 47°      0.0
2          H8-O1-C2-C3 -1°; C2-C3-O4-H10 6°; C2-C3-C5-C6 51°        1.5
3          H8-O1-C2-C3 -175°; C2-C3-O4-H10 -154°; C2-C3-C5-C6 111°  6.6
4          H8-O1-C2-C3 -166°; C2-C3-O4-H10 -129°; C2-C3-C5-C6 155°  6.7
5          H8-O1-C2-C3 -178°; C2-C3-O4-H10 -1°; C2-C3-C5-C6 146°    15.7

### O/C=C(\O)C1CC1

conformer  shape                                                  ΔE (kJ/mol)
1          H8-O1-C2-C3 1°; C2-C3-O4-H10 -155°; C2-C3-C5-C6 104°   0.0
2          H8-O1-C2-C3 148°; C2-C3-O4-H10 -3°; C2-C3-C5-C6 -96°   4.4
3          H8-O1-C2-C3 177°; C2-C3-O4-H10 -166°; C2-C3-C5-C6 36°  20.0